Calculated conformers (gas phase, atoms numbered as in the SMILES, hydrogens last, machine-learned potential, ±0.1 kcal/mol):

CN(CN)[C@]1(C/C=N\O)CCO[C@@]1(C)OC(F)(F)F:

| conformer | shape | ΔE (kcal/mol) |
| --- | --- | --- |
| 1 | C1-N2-C3-N4 -69°; N2-C3-N4-H25 -69°; C1-N2-C5-C6 48°; N2-C5-C6-C7 56°; C5-C6-C7-N8 135° | 0.00 |
| 2 | C1-N2-C3-N4 74°; N2-C3-N4-H25 -169°; C1-N2-C5-C6 178°; N2-C5-C6-C7 40°; C5-C6-C7-N8 -132° | 0.13 |
| 3 | C1-N2-C3-N4 68°; N2-C3-N4-H25 63°; C1-N2-C5-C6 -40°; N2-C5-C6-C7 78°; C5-C6-C7-N8 -125° | 0.43 |
| 4 | C1-N2-C3-N4 77°; N2-C3-N4-H25 46°; C1-N2-C5-C6 81°; N2-C5-C6-C7 81°; C5-C6-C7-N8 -123° | 1.52 |
| 5 | C1-N2-C3-N4 73°; N2-C3-N4-H25 -71°; C1-N2-C5-C6 -46°; N2-C5-C6-C7 83°; C5-C6-C7-N8 -129° | 1.80 |

CN(CN)[C@H]1[C@H](C(F)(F)F)[C@@H](Cl)SC[C@H]1[P@](C)C[N+](=O)[O-]:

| conformer | shape | ΔE (kcal/mol) |
| --- | --- | --- |
| 1 | C1-N2-C3-N4 -53°; N2-C3-N4-H27 101°; C1-N2-C5-C6 93°; C5-C6-C7-F8 60°; C14-C15-P16-C17 24° | 0.00 |
| 2 | C1-N2-C3-N4 -63°; N2-C3-N4-H27 168°; C1-N2-C5-C6 -59°; C5-C6-C7-F8 179°; C14-C15-P16-C17 -70° | 0.43 |
| 3 | C1-N2-C3-N4 -70°; N2-C3-N4-H27 -73°; C1-N2-C5-C6 127°; C5-C6-C7-F8 -62°; C14-C15-P16-C17 -61°; N2 on C5 axial; C7 on C6 axial; Cl12 on C11 axial; P16 on C15 equatorial | 2.43 |
| 4 | C1-N2-C3-N4 -77°; N2-C3-N4-H27 -52°; C1-N2-C5-C6 -26°; C5-C6-C7-F8 -69°; C14-C15-P16-C17 -36° | 2.88 |
| 5 | C1-N2-C3-N4 151°; N2-C3-N4-H27 84°; C1-N2-C5-C6 71°; C5-C6-C7-F8 58°; C14-C15-P16-C17 -71° | 3.11 |

CN(CN)[C@H]1[C@H](C(F)(F)F)[C@@H](Cl)SC[C@@H]1[P@@](C)C[N+](=O)[O-]:

| conformer | shape | ΔE (kcal/mol) |
| --- | --- | --- |
| 1 | C1-N2-C3-N4 66°; N2-C3-N4-H27 -133°; C1-N2-C5-C6 97°; C5-C6-C7-F8 77°; C14-C15-P16-C17 42°; N2 on C5 equatorial; C7 on C6 equatorial; Cl12 on C11 equatorial; P16 on C15 equatorial; hydrogen bond N4-H···O21 2.27 Å | 0.00 |
| 2 | C1-N2-C3-N4 -73°; N2-C3-N4-H27 66°; C1-N2-C5-C6 -61°; C5-C6-C7-F8 -55°; C14-C15-P16-C17 169° | 0.06 |
| 3 | C1-N2-C3-N4 -56°; N2-C3-N4-H27 54°; C1-N2-C5-C6 79°; C5-C6-C7-F8 -178°; C14-C15-P16-C17 47° | 2.07 |
| 4 | C1-N2-C3-N4 153°; N2-C3-N4-H27 -79°; C1-N2-C5-C6 68°; C5-C6-C7-F8 -177°; C14-C15-P16-C17 -26° | 2.27 |
| 5 | C1-N2-C3-N4 155°; N2-C3-N4-H27 72°; C1-N2-C5-C6 78°; C5-C6-C7-F8 62°; C14-C15-P16-C17 58° | 4.30 |

CN(CN)[C@H]1[C@@H](C(F)(F)F)[C@H](Cl)SC[C@H]1[P@](C)C[N+](=O)[O-]:

| conformer | shape | ΔE (kcal/mol) |
| --- | --- | --- |
| 1 | C1-N2-C3-N4 68°; N2-C3-N4-H27 -171°; C1-N2-C5-C6 86°; C5-C6-C7-F8 -39°; C14-C15-P16-C17 -74°; N2 on C5 axial; C7 on C6 equatorial; Cl12 on C11 equatorial; P16 on C15 equatorial | 0.00 |
| 2 | C1-N2-C3-N4 75°; N2-C3-N4-H27 -66°; C1-N2-C5-C6 69°; C5-C6-C7-F8 51°; C14-C15-P16-C17 -68° | 0.81 |
| 3 | C1-N2-C3-N4 74°; N2-C3-N4-H27 -69°; C1-N2-C5-C6 66°; C5-C6-C7-F8 51°; C14-C15-P16-C17 -66° | 1.85 |
| 4 | C1-N2-C3-N4 -67°; N2-C3-N4-H27 77°; C1-N2-C5-C6 -43°; C5-C6-C7-F8 84°; C14-C15-P16-C17 152°; N2 on C5 axial; C7 on C6 equatorial; Cl12 on C11 equatorial; P16 on C15 equatorial; hydrogen bond N4-H···O21 2.18 Å | 2.50 |
| 5 | C1-N2-C3-N4 -66°; N2-C3-N4-H27 162°; C1-N2-C5-C6 -71°; C5-C6-C7-F8 51°; C14-C15-P16-C17 -69° | 2.66 |

CN(CN)[C@H]1C[C@H](S(C)(=O)=O)C[C@H]1B(O)O:

| conformer | shape | ΔE (kcal/mol) |
| --- | --- | --- |
| 1 | C1-N2-C3-N4 66°; N2-C3-N4-H22 -165°; C1-N2-C5-C6 178°; C6-C7-S8-C9 -178°; C12-C13-B14-O15 -42°; hydrogen bond O16-H···N2 1.84 Å | 0.00 |
| 2 | C1-N2-C3-N4 -63°; N2-C3-N4-H22 -82°; C1-N2-C5-C6 178°; C6-C7-S8-C9 73°; C12-C13-B14-O15 138°; hydrogen bond O15-H···N2 1.85 Å | 0.42 |
| 3 | C1-N2-C3-N4 71°; N2-C3-N4-H22 -67°; C1-N2-C5-C6 76°; C6-C7-S8-C9 -66°; C12-C13-B14-O15 116°; hydrogen bond O15-H···N2 1.82 Å | 4.12 |
| 4 | C1-N2-C3-N4 65°; N2-C3-N4-H22 157°; C1-N2-C5-C6 55°; C6-C7-S8-C9 69°; C12-C13-B14-O15 -133° | 6.63 |
| 5 | C1-N2-C3-N4 64°; N2-C3-N4-H22 65°; C1-N2-C5-C6 56°; C6-C7-S8-C9 -57°; C12-C13-B14-O15 -139° | 8.24 |

CN(CN)[C@H]1C[C@@H](S(C)(=O)=O)C[C@H]1B(O)O:

| conformer | shape | ΔE (kcal/mol) |
| --- | --- | --- |
| 1 | C1-N2-C3-N4 -68°; N2-C3-N4-H22 -76°; C1-N2-C5-C6 54°; C6-C7-S8-C9 -177°; C12-C13-B14-O15 -50°; hydrogen bond O16-H···N2 1.85 Å | 0.00 |
| 2 | C1-N2-C3-N4 72°; N2-C3-N4-H22 -164°; C1-N2-C5-C6 71°; C6-C7-S8-C9 177°; C12-C13-B14-O15 133°; hydrogen bond O15-H···N2 1.83 Å | 0.44 |
| 3 | C1-N2-C3-N4 -64°; N2-C3-N4-H22 -95°; C1-N2-C5-C6 176°; C6-C7-S8-C9 -177°; C12-C13-B14-O15 -144°; hydrogen bond O16-H···O10 1.86 Å | 1.39 |
| 4 | C1-N2-C3-N4 63°; N2-C3-N4-H22 152°; C1-N2-C5-C6 50°; C6-C7-S8-C9 58°; C12-C13-B14-O15 -139° | 7.70 |
| 5 | C1-N2-C3-N4 -154°; N2-C3-N4-H22 62°; C1-N2-C5-C6 66°; C6-C7-S8-C9 -170°; C12-C13-B14-O15 -70° | 9.93 |